**Calculated conformers of CS(=O)(=O)[C@]12CCCCO[C@H]1CCC2 (isolated molecules, atoms numbered as in the SMILES, hydrogens last, machine-learned potential, ±0.4 kJ/mol)**

{"conformer": "1", "shape": "C1-S2-C5-C6 -59°", "delta_e_kj_per_mol": 0.00}
{"conformer": "2", "shape": "C1-S2-C5-C6 -176°", "delta_e_kj_per_mol": 5.92}
{"conformer": "3", "shape": "C1-S2-C5-C6 61°", "delta_e_kj_per_mol": 9.84}
{"conformer": "4", "shape": "C1-S2-C5-C6 -53°", "delta_e_kj_per_mol": 10.02}
{"conformer": "5", "shape": "C1-S2-C5-C6 52°", "delta_e_kj_per_mol": 12.62}